Length of the C#C bond by substituent (calculated, gas phase)

| substituent | molecule | length of the C#C bond (Å) |
| --- | --- | --- |
| 2-oxopropyl | CC(=O)CC#CCC(C)C | 1.207 |
| fluoromethyl | CC(C)CC#CCF | 1.206 |
| methylsulfonyl | CC(C)CC#CS(C)(=O)=O | 1.209 |
| difluoromethyl | CC(C)CC#CC(F)F | 1.205 |
| benzyl | CC(C)CC#CCc1ccccc1 | 1.207 |
| H | C#CCC(C)C | 1.206 |